Relaxed molecules: computed positions (Å); atoms in no particular order

H1: at (-1.690, 2.029, -1.148)
C2: at (0.410, -2.947, 1.101)
O3: at (1.700, 1.630, -0.678)
C4: at (-0.264, -0.774, 0.216)
B5: at (0.469, 2.185, -0.463)
C6: at (-1.169, 0.154, -0.436)
H7: at (-2.149, -0.243, -0.677)
H8: at (-1.485, -2.514, 0.104)
C9: at (-0.886, 1.443, -0.717)
C10: at (-0.550, -2.072, 0.424)
H11: at (1.346, -2.456, 1.423)
H12: at (1.659, 0.762, -1.077)
O13: at (0.224, -4.126, 1.309)
H14: at (0.688, -0.395, 0.577)
H15: at (1.286, 3.854, 0.071)
O16: at (0.413, 3.470, -0.028)

Bonds of each atom but hydrogen, with their lengths:
C2: C10 1.465, H11 1.105, O13 1.212
O3: B5 1.367, H12 0.956
C4: C6 1.451, C10 1.345, H14 1.086
B5: O3 1.367, C9 1.566, O16 1.358
C6: C4 1.451, H7 1.084, C9 1.349
C9: H1 1.084, B5 1.566, C6 1.349
C10: C2 1.465, C4 1.345, H8 1.083
O13: C2 1.212
O16: B5 1.358, H15 0.959

Double bonds: C2=O13, C4=C10, C6=C9

C10=C4 E: C2 and C6 on opposite sides
C6=C9 Z: C4 and B5 on the same side

SMILES: O=C/C=C/C=C\B(O)O

Atoms in the order of the SMILES: O13, C2, C10, C4, C6, C9, B5, O16, O3

C1: at (-1.202, -2.219, -0.400)
C2: at (-1.722, -0.128, 0.840)
H3: at (3.095, 0.799, 0.068)
C4: at (-0.915, -0.724, -0.324)
H5: at (1.118, 1.075, -1.414)
C6: at (-1.359, -0.074, -1.641)
H7: at (-0.944, -2.722, 0.530)
H8: at (2.071, 0.595, 2.189)
S9: at (1.590, -1.542, 0.523)
H10: at (-1.284, 1.012, -1.614)
H11: at (2.499, 2.458, 0.000)
C12: at (2.270, 1.455, 0.358)
N13: at (2.066, 1.531, 1.803)
H14: at (-2.401, -0.330, -1.829)
H15: at (-2.785, -0.297, 0.660)
H16: at (0.189, 1.681, -0.058)
C17: at (0.556, -0.421, -0.047)
H18: at (-0.765, -0.441, -2.478)
C19: at (0.996, 0.998, -0.328)
H20: at (-1.450, -0.612, 1.778)
H21: at (2.837, 2.021, 2.235)
H22: at (-2.264, -2.367, -0.593)
H23: at (-0.633, -2.690, -1.201)
H24: at (-1.562, 0.943, 0.947)

Bonds of each atom but hydrogen, with their lengths:
C1: C4 1.524, H7 1.088, H22 1.089, H23 1.090
C2: C4 1.537, H15 1.091, H20 1.090, H24 1.088
C4: C1 1.524, C2 1.537, C6 1.534, C17 1.527
C6: C4 1.534, H10 1.089, H14 1.089, H18 1.090
S9: C17 1.628
C12: H3 1.093, H11 1.089, N13 1.461, C19 1.517
N13: H8 1.012, C12 1.461, H21 1.011
C17: C4 1.527, S9 1.628, C19 1.512
C19: H5 1.096, C12 1.517, H16 1.091, C17 1.512

Double bond: S9=C17

SMILES: CC(C)(C)C(=S)CCN

Atoms in the order of the SMILES: C2, C4, C1, C6, C17, S9, C19, C12, N13

H1: at (0.618, -1.383, 0.457)
C2: at (-0.821, -1.628, -1.096)
C3: at (-0.650, 0.849, 0.833)
H4: at (-0.438, 1.009, 2.970)
N5: at (0.174, 0.495, -0.332)
O6: at (-1.741, -1.077, -1.641)
H7: at (0.594, -0.227, 2.260)
H8: at (-0.357, 2.956, 0.524)
H9: at (-1.506, 0.164, 0.915)
H10: at (-1.802, 2.312, -0.269)
C11: at (0.177, 0.767, 2.104)
H12: at (1.352, -0.747, -2.420)
O13: at (-0.731, -2.966, -0.980)
H14: at (2.375, 0.389, -0.585)
C15: at (-1.185, 2.255, 0.627)
C16: at (0.386, -0.926, -0.505)
H17: at (-0.299, 0.833, -1.164)
H18: at (1.843, -2.184, -1.504)
H19: at (1.002, 1.476, 2.052)
O20: at (2.714, -0.465, -0.883)
C21: at (1.598, -1.128, -1.421)
H22: at (-1.510, -3.335, -1.415)
H23: at (-1.793, 2.561, 1.477)

Bonds of each atom but hydrogen, with their lengths:
C2: O6 1.203, O13 1.346, C16 1.516
C3: N5 1.470, H9 1.099, C11 1.519, C15 1.518
N5: C3 1.470, C16 1.447, H17 1.015
O6: C2 1.203
C11: C3 1.519, H4 1.089, H7 1.089, H19 1.089
O13: C2 1.346, H22 0.966
C15: C3 1.518, H8 1.090, H10 1.089, H23 1.089
C16: H1 1.090, C2 1.516, N5 1.447, C21 1.533
O20: H14 0.966, C21 1.405
C21: H12 1.097, C16 1.533, H18 1.087, O20 1.405

Double bond: C2=O6

C16 [C@H]: H1, C21, C2 anticlockwise seen from N5

SMILES: CC(C)N[C@H](CO)C(=O)O

Atoms in the order of the SMILES: C15, C3, C11, N5, C16, C21, O20, C2, O6, O13